Conformers, computed (gas phase, atoms numbered as in the SMILES, hydrogens last, machine-learned potential, ±0.1 kcal/mol)

**O=C[C@H]1C[C@](/C=N/O)(NO)C[C@H](Sc2ncc([N+](=O)[O-])cn2)O1**

conformer: shape | energy above the lowest (kcal/mol)
1: O1-C2-C3-C4 44°; C4-C5-C6-N7 118°; C6-N7-O8-H29 179°; C4-C5-N9-O10 66°; C5-N9-O10-H31 -126°; C2 on C3 equatorial; C6 on C5 equatorial; N9 on C5 axial; S13 on C12 axial | 0.00
2: O1-C2-C3-C4 38°; C4-C5-C6-N7 -123°; C6-N7-O8-H29 -178°; C4-C5-N9-O10 -170°; C5-N9-O10-H31 -95°; C2 on C3 equatorial; C6 on C5 equatorial; N9 on C5 axial; S13 on C12 axial; hydrogen bond O10-H···N7 2.30 Å | 2.43
3: O1-C2-C3-C4 -130°; C4-C5-C6-N7 -1°; C6-N7-O8-H29 -177°; C4-C5-N9-O10 51°; C5-N9-O10-H31 121°; C2 on C3 axial; C6 on C5 axial; N9 on C5 equatorial; S13 on C12 equatorial | 2.85
4: O1-C2-C3-C4 -119°; C4-C5-C6-N7 -146°; C6-N7-O8-H29 -177°; C4-C5-N9-O10 59°; C5-N9-O10-H31 -132°; C2 on C3 equatorial; C6 on C5 equatorial; N9 on C5 axial; S13 on C12 axial | 3.08
5: O1-C2-C3-C4 -135°; C4-C5-C6-N7 113°; C6-N7-O8-H29 176°; C4-C5-N9-O10 51°; C5-N9-O10-H31 129°; C2 on C3 axial; C6 on C5 axial; N9 on C5 equatorial; S13 on C12 equatorial | 5.48

**O=C[C@H]1C[C@](/C=N\O)(NO)C[C@@H](Sc2ncc([N+](=O)[O-])cn2)O1**

1: O1-C2-C3-C4 47°; C4-C5-C6-N7 -175°; C6-N7-O8-H29 178°; C4-C5-N9-O10 69°; C5-N9-O10-H31 -126°; C2 on C3 equatorial; C6 on C5 equatorial; N9 on C5 axial; S13 on C12 equatorial; hydrogen bond N9-H···O8 2.15 Å | 0.00
2: O1-C2-C3-C4 36°; C4-C5-C6-N7 -62°; C6-N7-O8-H29 180°; C4-C5-N9-O10 -54°; C5-N9-O10-H31 -132°; C2 on C3 equatorial; C6 on C5 equatorial; N9 on C5 axial; S13 on C12 equatorial; hydrogen bond N9-H···O8 2.13 Å | 3.93
3: O1-C2-C3-C4 49°; C4-C5-C6-N7 62°; C6-N7-O8-H29 -180°; C4-C5-N9-O10 -172°; C5-N9-O10-H31 -129°; C2 on C3 equatorial; C6 on C5 equatorial; N9 on C5 axial; S13 on C12 equatorial | 4.12
4: O1-C2-C3-C4 66°; C4-C5-C6-N7 62°; C6-N7-O8-H29 -179°; C4-C5-N9-O10 -168°; C5-N9-O10-H31 -130°; C2 on C3 equatorial; C6 on C5 equatorial; N9 on C5 axial; S13 on C12 equatorial | 5.84

**O=C[C@H]1C[C@@](/C=N/O)(NO)C[C@H](Sc2ncc([N+](=O)[O-])cn2)O1**

1: O1-C2-C3-C4 49°; C4-C5-C6-N7 154°; C6-N7-O8-H29 176°; C4-C5-N9-O10 -64°; C5-N9-O10-H31 109°; C2 on C3 axial; C6 on C5 equatorial; N9 on C5 axial; S13 on C12 equatorial; hydrogen bond O10-H···O1 2.00 Å | 0.00
2: O1-C2-C3-C4 32°; C4-C5-C6-N7 2°; C6-N7-O8-H29 180°; C4-C5-N9-O10 -53°; C5-N9-O10-H31 -122°; C2 on C3 equatorial; C6 on C5 axial; N9 on C5 equatorial; S13 on C12 axial | 2.93
3: O1-C2-C3-C4 40°; C4-C5-C6-N7 -133°; C6-N7-O8-H29 -178°; C4-C5-N9-O10 -55°; C5-N9-O10-H31 -127°; C2 on C3 equatorial; C6 on C5 axial; N9 on C5 equatorial; S13 on C12 axial | 4.38
4: O1-C2-C3-C4 -138°; C4-C5-C6-N7 -11°; C6-N7-O8-H29 -179°; C4-C5-N9-O10 -75°; C5-N9-O10-H31 134°; C2 on C3 axial; C6 on C5 equatorial; N9 on C5 axial; S13 on C12 equatorial | 4.71
5: O1-C2-C3-C4 -118°; C4-C5-C6-N7 8°; C6-N7-O8-H29 180°; C4-C5-N9-O10 -51°; C5-N9-O10-H31 -121°; C2 on C3 equatorial; C6 on C5 axial; N9 on C5 equatorial; S13 on C12 axial | 5.71